Geometry and vibrations of NC(=O)C[C@H](CO)CCO, C6H13NO3 (computed, gas phase, Å, at the energy minimum)

23
NC(=O)C[C@H](CO)CCO
O 2.0611 0.7143 1.7965
H 0.0102 1.6100 1.0750
H 1.3716 0.1038 2.0974
C 0.2018 0.4265 -0.7159
C -0.6158 0.9572 0.4742
O -0.3890 -0.6721 2.2268
C -1.0943 -0.1663 1.3611
O -1.8982 0.2408 -1.8853
H -0.8474 -1.3970 -1.1684
H 0.5323 1.3035 -1.2787
H 3.3668 -0.3128 0.5743
H -1.4627 1.5230 0.0921
H -2.8420 -0.2738 0.3035
H -0.1251 -0.5982 -2.5735
H -2.6832 -1.4078 1.6132
C -0.6596 -0.4251 -1.6369
H 1.1178 -1.2878 0.2235
H -2.3219 -0.1830 -2.6327
C 2.4857 0.3332 0.5034
H 1.9187 -0.7417 -1.2362
N -2.3526 -0.5998 1.1178
C 1.4317 -0.3928 -0.3203
H 2.7943 1.2461 -0.0112

Harmonic vibrations (cm^-1): 56, 93, 130, 147, 176, 197, 222, 266, 280, 306, 368, 450, 461, 476, 530, 557, 628, 641, 745, 825, 858, 888, 913, 966, 995, 1039, 1088, 1096, 1128, 1142, 1156, 1198, 1228, 1261, 1269, 1306, 1324, 1343, 1372, 1394, 1408, 1429, 1455, 1464, 1487, 1506, 1525, 1529, 1633, 1736, 3001, 3006, 3022, 3036, 3048, 3061, 3073, 3091, 3153, 3584, 3654, 3725, 3859
Zero-point energy: 125.8 kcal/mol
Entropy at 298.15 K (vibrations below 60 cm^-1 counted as 60): 429.1 J/(mol K)
Rotational constants (GHz): 1.700, 1.077, 0.751